# Electron affinities of radicals (computed, isolated molecules, 298.15 K, ±2 kJ/mol)

radical: anion; electron affinity (kJ/mol)
- O=C([CH]c1onnc1F)OCO: O=C([CH-]c1onnc1F)OCO; 290
- O=C([CH]n1cc(CO)c2cnncc21)c1ccccc1Br: O=C([CH-]n1cc(CO)c2cnncc21)c1ccccc1Br; 275
- [O]Cc1cn(CC(=O)c2ccccc2Br)c2cnncc12: O=C(Cn1cc(C[O-])c2cnncc21)c1ccccc1Br; 258
- O=C(F)[C]1CCCNC1: O=C(F)[C-]1CCCNC1; 197
- O=C(F)C1CCC[N]C1: O=C(F)C1CCC[N-]C1; 133
- O=C([N]C(=O)c1nnon1)Nc1ccccc1Sc1ccccc1: O=C([N-]C(=O)c1nnon1)Nc1ccccc1Sc1ccccc1; 427
- O=C([N]c1ccccc1Sc1ccccc1)NC(=O)c1nnon1: O=C([N-]c1ccccc1Sc1ccccc1)NC(=O)c1nnon1; 341
- O=C([N]C(=O)c1nnon1)OC(O)F: O=C([N-]C(=O)c1nnon1)OC(O)F; 467
- O=C([N]C(F)F)c1cocn1: O=C([N-]C(F)F)c1cocn1; 374